Isomers of C5H4BrClN2S (computed, isolated molecules, 298.15 K, ±1.9 kJ/mol):

| isomer | enthalpy above the lowest of these (kJ/mol) |
| --- | --- |
| CSc1ncnc(Cl)c1Br | 10 |
| CSc1cc(Br)nc(Cl)n1 | 0 |